Bond dissociation enthalpy by substituent (computed, isolated molecules, 298.15 K, ±2 kJ/mol)

substituent: molecule | product | bond dissociation enthalpy (kJ/mol)
cyano: N#Cc1ccc2nc(Br)[nH]c2c1 | N#Cc1c[c]c2nc(Br)[nH]c2c1 + [H] | 483
cyclopropyl: Brc1nc2ccc(C3CC3)cc2[nH]1 | Brc1nc2[c]cc(C3CC3)cc2[nH]1 + [H] | 480
hydroxymethyl: OCc1ccc2nc(Br)[nH]c2c1 | OCc1c[c]c2nc(Br)[nH]c2c1 + [H] | 480
fluoro: Fc1ccc2nc(Br)[nH]c2c1 | Fc1c[c]c2nc(Br)[nH]c2c1 + [H] | 482
acetoxy: CC(=O)Oc1ccc2nc(Br)[nH]c2c1 | CC(=O)Oc1c[c]c2nc(Br)[nH]c2c1 + [H] | 482
acetyl: CC(=O)c1ccc2nc(Br)[nH]c2c1 | CC(=O)c1c[c]c2nc(Br)[nH]c2c1 + [H] | 481
chloro: Clc1ccc2nc(Br)[nH]c2c1 | Clc1c[c]c2nc(Br)[nH]c2c1 + [H] | 482
carbamoyl: NC(=O)c1ccc2nc(Br)[nH]c2c1 | NC(=O)c1c[c]c2nc(Br)[nH]c2c1 + [H] | 481
hydroxy: Oc1ccc2nc(Br)[nH]c2c1 | Oc1c[c]c2nc(Br)[nH]c2c1 + [H] | 481
acetamido: CC(=O)Nc1ccc2nc(Br)[nH]c2c1 | CC(=O)Nc1c[c]c2nc(Br)[nH]c2c1 + [H] | 481
mercapto: Sc1ccc2nc(Br)[nH]c2c1 | Sc1c[c]c2nc(Br)[nH]c2c1 + [H] | 480
formyl: O=Cc1ccc2nc(Br)[nH]c2c1 | O=Cc1c[c]c2nc(Br)[nH]c2c1 + [H] | 482
carboxy: O=C(O)c1ccc2nc(Br)[nH]c2c1 | O=C(O)c1c[c]c2nc(Br)[nH]c2c1 + [H] | 482
ethyl: CCc1ccc2nc(Br)[nH]c2c1 | CCc1c[c]c2nc(Br)[nH]c2c1 + [H] | 480
phenyl: Brc1nc2ccc(-c3ccccc3)cc2[nH]1 | Brc1nc2[c]cc(-c3ccccc3)cc2[nH]1 + [H] | 480
methoxycarbonyl: COC(=O)c1ccc2nc(Br)[nH]c2c1 | COC(=O)c1c[c]c2nc(Br)[nH]c2c1 + [H] | 482
bromo: Brc1ccc2nc(Br)[nH]c2c1 | Brc1c[c]c2nc(Br)[nH]c2c1 + [H] | 481
tert-butyl: CC(C)(C)c1ccc2nc(Br)[nH]c2c1 | CC(C)(C)c1c[c]c2nc(Br)[nH]c2c1 + [H] | 479
H: Brc1nc2ccccc2[nH]1 | Brc1nc2[c]cccc2[nH]1 + [H] | 480
vinyl: C=Cc1ccc2nc(Br)[nH]c2c1 | C=Cc1c[c]c2nc(Br)[nH]c2c1 + [H] | 480